Geometry and vibrations (computed, isolated molecules, Å, at the energy minimum):

**CP(C)C/C(O)=C\c1ccc([N+](=O)[O-])cc1, C11H14NO3P**

30
C11H14NO3P
C -1.759 0.224 -0.543
C 2.812 -0.199 0.985
C 0.269 -0.043 -2.011
C 1.093 0.944 -1.624
H 0.874 2.688 -0.420
C 2.451 2.390 2.039
H -3.512 0.288 0.716
H -0.418 -2.603 -1.833
C 1.118 1.629 -0.296
H 2.799 -0.841 0.105
O -4.254 -3.502 0.821
H 3.316 2.307 2.696
H 3.719 -0.413 1.548
P 2.818 1.553 0.453
H -1.645 1.298 -0.570
H 1.585 1.951 2.536
H -2.320 -3.599 -0.579
H 2.742 1.816 -2.030
O -4.815 -1.536 1.537
H 0.395 1.185 0.386
H 1.943 -0.428 1.604
O 2.046 1.352 -2.512
H 0.484 -0.502 -2.968
C -0.862 -0.584 -1.254
H 2.264 3.448 1.862
C -2.816 -0.327 0.166
C -1.090 -1.967 -1.273
C -2.988 -1.702 0.143
C -2.145 -2.535 -0.577
N -4.103 -2.291 0.889

Vibrational wavenumbers, cm⁻¹: 22, 36, 45, 60, 77, 105, 126, 166, 188, 200, 228, 237, 268, 294, 297, 303, 380, 423, 445, 465, 487, 515, 532, 563, 640, 681, 692, 710, 736, 748, 764, 816, 830, 841, 845, 855, 865, 884, 898, 921, 948, 970, 988, 998, 1033, 1120, 1134, 1150, 1198, 1203, 1222, 1262, 1299, 1321, 1325, 1335, 1341, 1384, 1414, 1438, 1456, 1464, 1469, 1476, 1479, 1534, 1577, 1644, 1645, 1722, 3026, 3028, 3029, 3109, 3116, 3117, 3130, 3130, 3171, 3189, 3200, 3232, 3233, 3738
Zero-point energy: 617 kJ/mol
Entropy at 298.15 K (vibrations below 60 cm^-1 counted as 60): 548.2 J/(mol K)
Rotational constants (GHz): 0.905, 0.204, 0.188

**COC(=O)n1cccc1C#N, C7H6N2O2**

17
C7H6N2O2
O -1.118 -0.007 1.951
C -1.876 0.293 -2.073
C 0.257 0.054 -1.380
O 1.025 -0.174 1.269
H -0.148 0.221 -3.506
N 2.821 -0.182 -1.377
H -2.682 0.241 0.008
H -2.740 0.411 -2.701
C -0.524 0.194 -2.499
H 1.151 0.616 3.183
C 1.434 -0.282 2.641
H 0.969 -1.149 3.100
C 1.668 -0.079 -1.333
C -0.279 -0.040 1.094
N -0.586 0.064 -0.271
H 2.511 -0.391 2.605
C -1.885 0.211 -0.711

Vibrational wavenumbers, cm⁻¹: 47, 102, 126, 145, 159, 198, 205, 328, 400, 458, 470, 593, 602, 626, 638, 764, 781, 830, 856, 896, 913, 1009, 1038, 1090, 1161, 1190, 1217, 1240, 1278, 1368, 1398, 1455, 1488, 1495, 1500, 1508, 1592, 1819, 2282, 3075, 3162, 3195, 3260, 3272, 3295
Zero-point energy: 326 kJ/mol
Entropy at 298.15 K (vibrations below 60 cm^-1 counted as 60): 411.8 J/(mol K)
Rotational constants (GHz): 1.635, 1.112, 0.664

**C#C[C@]1(NC)[C@H](O)C[C@H](C/C=C\B(O)O)C[C@]1(C)NN, C13H24BN3O3**

44
C13H24BN3O3
C -0.057 1.464 1.614
N -2.319 2.204 -0.011
H -0.665 2.323 1.882
H -2.604 -0.633 1.610
H -0.779 -1.675 0.360
C -1.711 0.893 -0.226
C 0.869 -0.630 -0.519
C -0.730 1.092 -1.413
H -0.079 1.920 -1.136
C -0.934 0.367 1.025
C -0.096 -0.861 0.636
H 1.595 0.134 -0.230
C 2.700 -1.706 -1.882
H 4.577 -1.180 -2.578
H -3.937 3.285 0.685
N -1.943 0.006 2.040
O 5.982 -0.611 -0.410
B 4.648 -0.915 -0.346
H 0.762 0.108 -2.559
H 0.708 1.791 0.914
H 4.437 -0.641 1.599
H -2.504 2.580 -0.932
H -4.305 1.564 0.483
H -4.293 -1.570 -1.389
C 0.093 -0.139 -1.734
C -3.553 -0.886 -1.054
O 3.931 -0.886 0.823
H 0.458 -1.183 1.519
H -2.023 0.844 -2.834
O -1.435 1.554 -2.557
H -1.923 -0.397 3.977
H 2.130 -2.242 0.106
H 0.431 1.073 2.504
H 2.379 -1.902 -2.901
C 3.962 -1.284 -1.690
H 0.960 -2.684 -1.138
C -3.534 2.280 0.791
H -0.578 -0.935 -2.080
N -1.340 -0.612 3.182
H -1.310 -1.621 3.082
C -2.713 -0.113 -0.656
C 1.661 -1.908 -0.818
H -3.304 2.101 1.836
H 6.388 -0.372 0.424

Vibrational wavenumbers, cm⁻¹: 21, 26, 42, 54, 99, 107, 114, 134, 142, 143, 165, 170, 204, 209, 222, 255, 272, 279, 291, 300, 320, 353, 356, 371, 388, 395, 406, 420, 427, 438, 458, 471, 507, 520, 538, 569, 619, 622, 642, 655, 663, 678, 684, 779, 799, 806, 816, 852, 893, 901, 928, 941, 960, 967, 989, 1006, 1018, 1033, 1036, 1037, 1064, 1075, 1103, 1122, 1141, 1152, 1157, 1171, 1180, 1189, 1200, 1230, 1241, 1256, 1281, 1292, 1298, 1316, 1320, 1321, 1330, 1352, 1372, 1392, 1395, 1406, 1406, 1442, 1457, 1459, 1483, 1493, 1494, 1498, 1498, 1506, 1518, 1524, 1544, 1672, 1673, 2138, 2989, 2997, 3007, 3027, 3049, 3062, 3080, 3082, 3093, 3096, 3108, 3126, 3138, 3150, 3151, 3156, 3453, 3460, 3476, 3525, 3581, 3784, 3869, 3877
Zero-point energy: 993 kJ/mol
Entropy at 298.15 K (vibrations below 60 cm^-1 counted as 60): 635.7 J/(mol K)
Rotational constants (GHz): 0.571, 0.191, 0.171